Calculated geometry (isolated molecules, Å, at the energy minimum):

Nc1ccc(/C=C/C=C/C=C\OC(F)(F)F)cc1, C13H12F3NO:

30
C13H12F3NO
H -3.594 -1.991 0.238
H 3.334 -1.926 2.216
H -1.304 -1.851 0.728
F 7.242 0.323 0.952
H 2.603 0.517 0.423
C -1.159 -0.929 0.173
F 6.398 2.263 0.545
H -6.703 0.620 -2.045
C -4.694 0.492 -1.787
C 2.411 -0.408 0.952
C 1.177 -0.953 0.909
H 0.991 -1.881 1.442
C -2.333 0.725 -1.319
H -3.447 2.059 -2.565
C -4.715 -0.656 -0.995
H -5.850 1.896 -2.688
C 3.508 -1.003 1.679
H -5.639 -1.204 -0.871
H 0.264 0.550 -0.339
C -3.482 1.174 -1.943
C 6.269 1.176 1.279
O 5.045 0.666 1.055
C 4.744 -0.503 1.742
F 6.455 1.501 2.560
C -3.556 -1.099 -0.374
H -1.415 1.278 -1.465
H 5.559 -0.956 2.283
C -2.341 -0.422 -0.514
C 0.069 -0.374 0.193
N -5.837 0.916 -2.463

Rotational constants (GHz): 1.373, 0.089, 0.085

Nc1ccc(/C=C/C=C\C=C/OC(F)(F)F)cc1, C13H12F3NO:

30
C13H12F3NO
H 0.131 -0.457 0.080
H 5.063 3.371 -2.305
F -2.370 -5.720 3.390
H -0.980 -4.600 1.601
H 1.968 0.311 -0.697
C 1.931 1.347 -1.003
H 3.961 1.323 -1.676
H -0.128 4.018 -1.129
H -0.323 -2.426 0.784
H 4.256 4.813 -2.488
H -3.227 -1.585 1.544
C -1.652 -3.757 1.596
C 0.751 2.085 -0.836
F -3.081 -6.100 1.404
C -1.331 -2.539 1.155
C -1.930 -0.166 0.713
C 3.068 3.257 -1.956
H -2.705 0.590 0.774
C 3.064 1.917 -1.553
C 0.768 3.422 -1.247
O -2.923 -3.993 2.101
N 4.195 3.812 -2.559
C -0.670 0.267 0.159
H -1.296 2.230 -0.171
H 1.879 5.038 -2.111
F -4.427 -5.316 2.893
C -2.233 -1.408 1.155
C -0.469 1.532 -0.261
C 1.899 4.002 -1.799
C -3.191 -5.267 2.440

Rotational constants (GHz): 1.630, 0.091, 0.087